A relaxed molecule: calculated positions (Å); atoms in no particular order

24
C11H9F3O
C -0.56 -1.02 -0.15
H 0.39 -1.49 -0.39
C -0.61 0.28 0.18
O -1.97 -4.09 0.78
H -1.50 -2.50 1.91
H 3.82 1.56 -0.58
C 1.79 0.89 -0.27
F -2.23 -1.68 -2.50
C 1.40 3.35 0.98
C 2.84 1.79 -0.17
H -2.66 -1.29 -0.04
C -1.76 -1.90 -0.20
C 2.63 3.00 0.46
H -2.70 -3.36 -1.54
C -1.93 -2.60 -1.54
F 3.64 3.87 0.55
F -0.76 -3.18 -1.90
H -1.57 0.71 0.42
C 0.53 1.20 0.26
H -0.62 2.70 1.27
H 1.95 -0.05 -0.78
C -1.74 -2.92 0.92
H 1.27 4.31 1.46
C 0.35 2.44 0.87

Bonds of each atom but hydrogen, with their lengths:
C1: H2 1.09, C3 1.34, C12 1.49
C3: C1 1.34, H18 1.08, C19 1.47
O4: C22 1.20
C7: C10 1.39, C19 1.40, H21 1.08
F8: C15 1.36
C9: C13 1.38, H23 1.08, C24 1.39
C10: H6 1.09, C7 1.39, C13 1.38
C12: C1 1.49, H11 1.10, C15 1.52, C22 1.51
C13: C9 1.38, C10 1.38, F16 1.34
C15: F8 1.36, C12 1.52, H14 1.08, F17 1.35
F16: C13 1.34
F17: C15 1.35
C19: C3 1.47, C7 1.40, C24 1.39
C22: O4 1.20, H5 1.10, C12 1.51
C24: C9 1.39, C19 1.39, H20 1.08

Double bonds: C1=C3, O4=C22
Aromatic bonds: C7:C10, C7:C19, C9:C13, C9:C24, C10:C13, C19:C24

SMILES: O=C[C@@H](/C=C/c1ccc(F)cc1)C(F)F

Atoms in the order of the SMILES: O4, C22, C12, C1, C3, C19, C24, C9, C13, F16, C10, C7, C15, F8, F17